Computed bond dissociation enthalpies (isolated molecules, 298.15 K, machine-learned potential, ±2 kJ/mol)

C[Si](C)(C)COCC1CCC1

| bond | radicals formed | bond dissociation enthalpy (kJ/mol) |
| --- | --- | --- |
| C-O | C[Si](C)(C)C[O] + [CH2]C1CCC1 | 317.5 |
| C-O | [CH2][Si](C)(C)C + [O]CC1CCC1 | 332.9 |
| C-Si | C[Si](C)C + [CH2]OCC1CCC1 | 352.6 |
| C-C | [CH2]OC[Si](C)(C)C + [CH]1CCC1 | 367.6 |
| C-H | C[Si](C)(C)[CH]OCC1CCC1 + hydrogen atom ([H]) | 377.8 |
| C-Si | methyl radical ([CH3]) + C[Si](C)COCC1CCC1 | 388.8 |
| C-H | C[Si](C)(C)CO[CH]C1CCC1 + hydrogen atom ([H]) | 393.0 |
| C-H | C[Si](C)(C)COC[C]1CCC1 + hydrogen atom ([H]) | 416.0 |
| C-H | C[Si](C)(C)COCC1C[CH]C1 + hydrogen atom ([H]) | 418.1 |
| C-H | C[Si](C)(C)COCC1[CH]CC1 + hydrogen atom ([H]) | 420.3 |
| C-H | [CH2][Si](C)(C)COCC1CCC1 + hydrogen atom ([H]) | 422.8 |

N#Cc1csc(O)n1

| bond | radicals formed | bond dissociation enthalpy (kJ/mol) |
| --- | --- | --- |
| O-H | N#Cc1csc([O])n1 + hydrogen atom ([H]) | 351.5 |
| C-O | N#Cc1cs[c]n1 + hydroxyl radical ([OH]) | 479.1 |
| C-H | N#Cc1[c]sc(O)n1 + hydrogen atom ([H]) | 502.7 |
| C-C | [C]#N + Oc1n[c]cs1 | 557.9 |

O=C(O)c1ccc2ccc([N+](=O)[O-])nc2c1

| bond | radicals formed | bond dissociation enthalpy (kJ/mol) |
| --- | --- | --- |
| C-N | O=C(O)c1ccc2cc[c]nc2c1 + O=[N+][O-] | 272.2 |
| C-C | O=[C]O + O=[N+]([O-])c1ccc2cc[c]cc2n1 | 444.6 |
| C-O | O=[C]c1ccc2ccc([N+](=O)[O-])nc2c1 + hydroxyl radical ([OH]) | 460.4 |
| O-H | [O]C(=O)c1ccc2ccc([N+](=O)[O-])nc2c1 + hydrogen atom ([H]) | 463.1 |
| C-H | O=C(O)c1ccc2[c]cc([N+](=O)[O-])nc2c1 + hydrogen atom ([H]) | 475.4 |
| C-H | O=C(O)c1c[c]c2ccc([N+](=O)[O-])nc2c1 + hydrogen atom ([H]) | 475.6 |
| C-H | O=C(O)c1[c]cc2ccc([N+](=O)[O-])nc2c1 + hydrogen atom ([H]) | 481.3 |
| C-H | O=C(O)c1ccc2c[c]c([N+](=O)[O-])nc2c1 + hydrogen atom ([H]) | 483.1 |
| C-H | O=C(O)c1[c]c2nc([N+](=O)[O-])ccc2cc1 + hydrogen atom ([H]) | 488.4 |

COC(=O)C1CCCC1Br

| bond | radicals formed | bond dissociation enthalpy (kJ/mol) |
| --- | --- | --- |
| C-Br | COC(=O)C1[CH]CCC1 + bromine atom ([Br]) | 286.7 |
| C-C | CO[C]=O + BrC1[CH]CCC1 | 362.3 |
| C-H | COC(=O)[C]1CCCC1Br + hydrogen atom ([H]) | 366.8 |
| C-O | methyl radical ([CH3]) + [O]C(=O)C1CCCC1Br | 367.8 |
| C-H | COC(=O)C1CC[CH]C1Br + hydrogen atom ([H]) | 393.2 |
| C-H | COC(=O)C1CCC[C]1Br + hydrogen atom ([H]) | 402.2 |
| C-H | COC(=O)C1[CH]CCC1Br + hydrogen atom ([H]) | 404.7 |
| C-H | COC(=O)C1C[CH]CC1Br + hydrogen atom ([H]) | 406.0 |
| C-H | [CH2]OC(=O)C1CCCC1Br + hydrogen atom ([H]) | 416.7 |
| C-O | methoxy radical (C[O]) + O=[C]C1CCCC1Br | 419.1 |

C#CN1CCC(O)CC1=O

| bond | radicals formed | bond dissociation enthalpy (kJ/mol) |
| --- | --- | --- |
| C-H | C#CN1[CH]CC(O)CC1=O + hydrogen atom ([H]) | 393.1 |
| C-H | C#CN1CCC(O)[CH]C1=O + hydrogen atom ([H]) | 397.7 |
| C-H | C#CN1CC[C](O)CC1=O + hydrogen atom ([H]) | 397.7 |
| C-O | C#CN1CC[CH]CC1=O + hydroxyl radical ([OH]) | 398.3 |
| C-H | C#CN1C[CH]C(O)CC1=O + hydrogen atom ([H]) | 424.4 |
| O-H | C#CN1CCC([O])CC1=O + hydrogen atom ([H]) | 449.5 |
| C-N | [C]#C + O=C1CC(O)CC[N]1 | 507.2 |
| C-H | [C]#CN1CCC(O)CC1=O + hydrogen atom ([H]) | 516.5 |

phosphonobenzene (O=P(O)(O)c1ccccc1)

| bond | radicals formed | bond dissociation enthalpy (kJ/mol) |
| --- | --- | --- |
| C-P | O=[P](O)O + phenyl radical ([c]1ccccc1) | 429.7 |
| C-H | O=P(O)(O)c1cc[c]cc1 + hydrogen atom ([H]) | 471.6 |
| C-H | O=P(O)(O)c1c[c]ccc1 + hydrogen atom ([H]) | 472.5 |
| C-H | O=P(O)(O)c1[c]cccc1 + hydrogen atom ([H]) | 473.7 |
| O-H | [O]P(=O)(O)c1ccccc1 + hydrogen atom ([H]) | 479.0 |
| O-P | O=[P](O)c1ccccc1 + hydroxyl radical ([OH]) | 502.2 |